## Calculated conformers (gas phase, atoms numbered as in the SMILES, hydrogens last, machine-learned potential, ±0.004 eV)

### CC(=O)C/C=C/C=C/CCl

| conformer | shape | ΔE (eV) |
| --- | --- | --- |
| 1 | C1-C2-C4-C5 169°; C2-C4-C5-C6 -126°; C5-C6-C7-C8 -178°; C7-C8-C9-Cl10 119° | 0.000 |
| 2 | C1-C2-C4-C5 -83°; C2-C4-C5-C6 114°; C5-C6-C7-C8 180°; C7-C8-C9-Cl10 116° | 0.001 |
| 3 | C1-C2-C4-C5 -86°; C2-C4-C5-C6 115°; C5-C6-C7-C8 -179°; C7-C8-C9-Cl10 -116° | 0.003 |
| 4 | C1-C2-C4-C5 165°; C2-C4-C5-C6 -130°; C5-C6-C7-C8 179°; C7-C8-C9-Cl10 -117° | 0.004 |
| 5 | C1-C2-C4-C5 73°; C2-C4-C5-C6 107°; C5-C6-C7-C8 -180°; C7-C8-C9-Cl10 -116° | 0.033 |

### CC(=O)C/C=C/C=C\CCl

| conformer | shape | ΔE (eV) |
| --- | --- | --- |
| 1 | C1-C2-C4-C5 -88°; C2-C4-C5-C6 114°; C5-C6-C7-C8 -179°; C7-C8-C9-Cl10 -106° | 0.000 |
| 2 | C1-C2-C4-C5 85°; C2-C4-C5-C6 -115°; C5-C6-C7-C8 178°; C7-C8-C9-Cl10 112° | 0.001 |
| 3 | C1-C2-C4-C5 -171°; C2-C4-C5-C6 127°; C5-C6-C7-C8 178°; C7-C8-C9-Cl10 112° | 0.001 |
| 4 | C1-C2-C4-C5 165°; C2-C4-C5-C6 -130°; C5-C6-C7-C8 179°; C7-C8-C9-Cl10 109° | 0.004 |
| 5 | C1-C2-C4-C5 86°; C2-C4-C5-C6 -114°; C5-C6-C7-C8 -179°; C7-C8-C9-Cl10 -111° | 0.006 |

### CC(=O)C/C=C\C=C/CCl

| conformer | shape | ΔE (eV) |
| --- | --- | --- |
| 1 | C1-C2-C4-C5 170°; C2-C4-C5-C6 118°; C5-C6-C7-C8 -60°; C7-C8-C9-Cl10 120° | 0.000 |
| 2 | C1-C2-C4-C5 -80°; C2-C4-C5-C6 105°; C5-C6-C7-C8 -179°; C7-C8-C9-Cl10 110° | 0.026 |
| 3 | C1-C2-C4-C5 82°; C2-C4-C5-C6 -104°; C5-C6-C7-C8 176°; C7-C8-C9-Cl10 111° | 0.029 |
| 4 | C1-C2-C4-C5 -70°; C2-C4-C5-C6 -76°; C5-C6-C7-C8 -179°; C7-C8-C9-Cl10 109° | 0.034 |
| 5 | C1-C2-C4-C5 66°; C2-C4-C5-C6 76°; C5-C6-C7-C8 177°; C7-C8-C9-Cl10 111° | 0.035 |

### CC(=O)C/C=C\C=C\CCl

| conformer | shape | ΔE (eV) |
| --- | --- | --- |
| 1 | C1-C2-C4-C5 70°; C2-C4-C5-C6 76°; C5-C6-C7-C8 179°; C7-C8-C9-Cl10 117° | 0.000 |
| 2 | C1-C2-C4-C5 82°; C2-C4-C5-C6 -105°; C5-C6-C7-C8 178°; C7-C8-C9-Cl10 117° | 0.004 |
| 3 | C1-C2-C4-C5 70°; C2-C4-C5-C6 77°; C5-C6-C7-C8 177°; C7-C8-C9-Cl10 -120° | 0.008 |
| 4 | C1-C2-C4-C5 -67°; C2-C4-C5-C6 -74°; C5-C6-C7-C8 -180°; C7-C8-C9-Cl10 118° | 0.008 |
| 5 | C1-C2-C4-C5 82°; C2-C4-C5-C6 -108°; C5-C6-C7-C8 180°; C7-C8-C9-Cl10 -114° | 0.010 |

### CC(=O)C/C=C/C=C\CF

| conformer | shape | ΔE (eV) |
| --- | --- | --- |
| 1 | C1-C2-C4-C5 170°; C2-C4-C5-C6 -127°; C5-C6-C7-C8 -178°; C7-C8-C9-F10 -127° | 0.000 |
| 2 | C1-C2-C4-C5 -84°; C2-C4-C5-C6 115°; C5-C6-C7-C8 -177°; C7-C8-C9-F10 -127° | 0.002 |
| 3 | C1-C2-C4-C5 -85°; C2-C4-C5-C6 114°; C5-C6-C7-C8 179°; C7-C8-C9-F10 124° | 0.004 |
| 4 | C1-C2-C4-C5 73°; C2-C4-C5-C6 108°; C5-C6-C7-C8 178°; C7-C8-C9-F10 128° | 0.029 |
| 5 | C1-C2-C4-C5 82°; C2-C4-C5-C6 18°; C5-C6-C7-C8 -178°; C7-C8-C9-F10 -129° | 0.033 |

### CC(=O)C/C=C\C=C\CF

| conformer | shape | ΔE (eV) |
| --- | --- | --- |
| 1 | C1-C2-C4-C5 -82°; C2-C4-C5-C6 106°; C5-C6-C7-C8 179°; C7-C8-C9-F10 -2° | 0.000 |
| 2 | C1-C2-C4-C5 71°; C2-C4-C5-C6 76°; C5-C6-C7-C8 180°; C7-C8-C9-F10 123° | 0.007 |
| 3 | C1-C2-C4-C5 -69°; C2-C4-C5-C6 -76°; C5-C6-C7-C8 -177°; C7-C8-C9-F10 126° | 0.013 |
| 4 | C1-C2-C4-C5 171°; C2-C4-C5-C6 -146°; C5-C6-C7-C8 -179°; C7-C8-C9-F10 1° | 0.017 |
| 5 | C1-C2-C4-C5 66°; C2-C4-C5-C6 83°; C5-C6-C7-C8 179°; C7-C8-C9-F10 4° | 0.042 |